**Vibrations of C[C@H]1C(=O)NC(=O)[C@@H]1[C@@H]1CO1, C7H9NO3 (computed, isolated molecules, harmonic)**

Harmonic vibrations (cm^-1): 28, 71, 137, 156, 198, 231, 252, 328, 384, 396, 534, 546, 612, 640, 662, 700, 746, 798, 837, 904, 906, 938, 994, 1060, 1087, 1104, 1130, 1163, 1176, 1184, 1206, 1263, 1274, 1301, 1344, 1360, 1380, 1386, 1418, 1441, 1503, 1509, 1534, 1799, 1842, 3042, 3047, 3056, 3116, 3118, 3130, 3140, 3240, 3624
Zero-point energy: 418.5 kJ/mol
Entropy at 298.15 K (vibrations below 60 cm^-1 counted as 60): 411.9 J/(mol K)
Rotational constants (GHz): 1.782, 0.929, 0.742